Conformers, calculated (isolated molecules, atoms numbered as in the SMILES, hydrogens last, ±0.1 kcal/mol)

**Clc1ccc([C@H]2C=CCC[C@H]2C2CCC2)cc1**

{"conformer": "1", "shape": "C4-C5-C6-C7 139°; C10-C11-C12-C13 -167°", "relative_energy_kcal_per_mol": 0.00}
{"conformer": "2", "shape": "C4-C5-C6-C7 156°; C10-C11-C12-C13 -51°", "relative_energy_kcal_per_mol": 0.69}
{"conformer": "3", "shape": "C4-C5-C6-C7 -38°; C10-C11-C12-C13 -170°", "relative_energy_kcal_per_mol": 1.05}
{"conformer": "4", "shape": "C4-C5-C6-C7 -44°; C10-C11-C12-C13 -66°", "relative_energy_kcal_per_mol": 1.20}
{"conformer": "5", "shape": "C4-C5-C6-C7 -39°; C10-C11-C12-C13 -59°", "relative_energy_kcal_per_mol": 2.21}

**Clc1ccc([C@H]2C=CCC[C@@H]2C2CCC2)cc1**

{"conformer": "1", "shape": "C4-C5-C6-C7 -58°; C10-C11-C12-C13 165°", "relative_energy_kcal_per_mol": 0.00}
{"conformer": "2", "shape": "C4-C5-C6-C7 -31°; C10-C11-C12-C13 167°", "relative_energy_kcal_per_mol": 0.29}
{"conformer": "3", "shape": "C4-C5-C6-C7 128°; C10-C11-C12-C13 -54°", "relative_energy_kcal_per_mol": 0.96}
{"conformer": "4", "shape": "C4-C5-C6-C7 -53°; C10-C11-C12-C13 -50°", "relative_energy_kcal_per_mol": 1.77}
{"conformer": "5", "shape": "C4-C5-C6-C7 -59°; C10-C11-C12-C13 65°", "relative_energy_kcal_per_mol": 2.45}

**CC(C)COC(=O)C[S@](C)=O**

{"conformer": "1", "shape": "C1-C2-C4-O5 -178°; C2-C4-O5-C6 82°; C4-O5-C6-O7 4°; O5-C6-C8-S9 98°; C6-C8-S9-C10 69°", "relative_energy_kcal_per_mol": 0.00}
{"conformer": "2", "shape": "C1-C2-C4-O5 -64°; C2-C4-O5-C6 166°; C4-O5-C6-O7 5°; O5-C6-C8-S9 95°; C6-C8-S9-C10 69°", "relative_energy_kcal_per_mol": 0.67}
{"conformer": "3", "shape": "C1-C2-C4-O5 179°; C2-C4-O5-C6 -81°; C4-O5-C6-O7 -3°; O5-C6-C8-S9 -89°; C6-C8-S9-C10 -74°", "relative_energy_kcal_per_mol": 1.04}
{"conformer": "4", "shape": "C1-C2-C4-O5 -61°; C2-C4-O5-C6 -180°; C4-O5-C6-O7 0°; O5-C6-C8-S9 -100°; C6-C8-S9-C10 -76°", "relative_energy_kcal_per_mol": 1.22}
{"conformer": "5", "shape": "C1-C2-C4-O5 -176°; C2-C4-O5-C6 -104°; C4-O5-C6-O7 -2°; O5-C6-C8-S9 -91°; C6-C8-S9-C10 -73°", "relative_energy_kcal_per_mol": 1.34}

**C=C/C=C(/C(=O)Cl)[C@H]1CO1**

{"conformer": "1", "shape": "C1-C2-C3-C4 -179°; C3-C4-C5-O6 -178°; C3-C4-C8-C9 -97°", "relative_energy_kcal_per_mol": 0.00}
{"conformer": "2", "shape": "C1-C2-C3-C4 -180°; C3-C4-C5-O6 165°; C3-C4-C8-C9 53°", "relative_energy_kcal_per_mol": 1.95}
{"conformer": "3", "shape": "C1-C2-C3-C4 180°; C3-C4-C5-O6 -21°; C3-C4-C8-C9 55°", "relative_energy_kcal_per_mol": 2.23}
{"conformer": "4", "shape": "C1-C2-C3-C4 -32°; C3-C4-C5-O6 -177°; C3-C4-C8-C9 -104°", "relative_energy_kcal_per_mol": 4.88}
{"conformer": "5", "shape": "C1-C2-C3-C4 34°; C3-C4-C5-O6 163°; C3-C4-C8-C9 53°", "relative_energy_kcal_per_mol": 4.99}

**C=C/C=C(\C(=O)Cl)[C@H]1CO1**

{"conformer": "1", "shape": "C1-C2-C3-C4 -179°; C3-C4-C5-O6 -17°; C3-C4-C8-C9 -72°", "relative_energy_kcal_per_mol": 0.00}
{"conformer": "2", "shape": "C1-C2-C3-C4 -180°; C3-C4-C5-O6 -24°; C3-C4-C8-C9 46°", "relative_energy_kcal_per_mol": 2.41}
{"conformer": "3", "shape": "C1-C2-C3-C4 -180°; C3-C4-C5-O6 -145°; C3-C4-C8-C9 -74°", "relative_energy_kcal_per_mol": 2.42}
{"conformer": "4", "shape": "C1-C2-C3-C4 -180°; C3-C4-C5-O6 138°; C3-C4-C8-C9 44°", "relative_energy_kcal_per_mol": 4.69}

**CC#C[C@H](N)Cc1ccncc1**

{"conformer": "1", "shape": "C3-C4-N5-H17 -56°; C3-C4-C6-C7 66°; C4-C6-C7-C8 -88°", "relative_energy_kcal_per_mol": 0.00}
{"conformer": "2", "shape": "C3-C4-N5-H17 -57°; C3-C4-C6-C7 -62°; C4-C6-C7-C8 -84°", "relative_energy_kcal_per_mol": 0.69}
{"conformer": "3", "shape": "C3-C4-N5-H17 52°; C3-C4-C6-C7 -177°; C4-C6-C7-C8 -97°", "relative_energy_kcal_per_mol": 0.95}
{"conformer": "4", "shape": "C3-C4-N5-H17 49°; C3-C4-C6-C7 -64°; C4-C6-C7-C8 -86°", "relative_energy_kcal_per_mol": 1.63}
{"conformer": "5", "shape": "C3-C4-N5-H17 49°; C3-C4-C6-C7 -64°; C4-C6-C7-C8 -85°", "relative_energy_kcal_per_mol": 1.67}